Bird cut from diamond, C25H34, heated, 1.5 ps at each temperature, computed

| temperature (K) | bonds left from before heating | pieces | outcome |
| --- | --- | --- | --- |
| 300 | 100% | 1 | bends but holds |
| 700 | 100% | 1 | bends but holds |
| 1100 | 100% | 1 | bends but holds |
| 1600 | 100% | 1 | bends but holds |
| 2200 | 100% | 1 | holds its shape |